Isomers, calculated (isolated molecules, 298.15 K)

**C7H14O4S (±2 kJ/mol)**

isomer	relative enthalpy (kJ/mol)
CO[C@](O)(CS(C)(=O)=O)C1CC1	176
CS(=O)(=O)[C@H]1CCOCCCO1	167
COC[C@H](C[S@@](C)=O)OC(C)=O	136
COC(=O)C(CSC)(OC)OC	132
CC(=O)O[C@H](CCCO)[S@](C)=O	97
CC(C)COC(=O)OC[S@](C)=O	96
COC(=O)CCCCS(C)(=O)=O	41
COC(=O)CC[C@H](C)S(C)(=O)=O	31
COC(=O)CC(C)(C)S(C)(=O)=O	31
CC(=O)OC[C@H](C)CS(C)(=O)=O	26
CC(=O)OCC(C)(C)S(C)(=O)=O	15
CS(=O)(=O)CCCCCC(=O)O	0

**C4H6BrNO3 (±0.8 kJ/mol)**

isomer	relative enthalpy (kJ/mol)
O=C(O)[C@H](Br)N[C@@H]1CO1	0
O=C(O)[C@H](Br)N[C@H]1CO1	0

**C10H9NO2 (±2 kJ/mol)**

isomer	relative enthalpy (kJ/mol)
C[C@H]1C=C1c1ccc([N+](=O)[O-])cc1	377
Cc1ccc(C2=C[C@H]2[N+](=O)[O-])cc1	345
O=[N+]([O-])c1ccc([C@H]2C=CC2)cc1	304
O=[N+]([O-])c1ccc(C2=CCC2)cc1	283
O=[N+]([O-])[C@H]1C=C(c2ccccc2)C1	279
N#Cc1ccc(C2COOC2)cc1	205
c1coc([C@H]2N[C@@H]2c2ccco2)c1	139
COC(=O)[C@H]1C=C1c1ccncc1	125
COc1ccc([C@H]2O[C@@H]2C#N)cc1	100
N#CC[C@H]1O[C@H]1Oc1ccccc1	69
O=C(O)C1=C[C@H](c2ccncc2)C1	5
N#Cc1ccc([C@H]2COCO2)cc1	0

**C11H14F2N6S (±1.3 kJ/mol)**

isomer	relative enthalpy (kJ/mol)
N#Cc1nc(/C=N\[C@]2(C(F)F)CNC[C@H](CN)C2)ns1	29
N#Cc1nc(/C=N\[C@]2(C(F)F)CNC[C@@H](CN)C2)ns1	20
N#Cc1nc(/C=N/[C@]2(C(F)F)CNC[C@H](CN)C2)ns1	1
N#Cc1nc(/C=N/[C@]2(C(F)F)CNC[C@@H](CN)C2)ns1	0